Calculated reaction energies (gas phase, 298.15 K, from a machine-learned potential, ±0.6 kcal/mol)

| reaction | type | heat of reaction (kcal/mol) |
| --- | --- | --- |
| CN(CO)C(=O)CBr + N → CN(CO)C(=O)CN + Br | exchange of bromine for amino | 1.2 |
| CN(CO)C(=O)CBr + ClCl → CN(C(=O)CBr)C(O)Cl + Cl | chlorination of a saturated carbon | -31.8 |
| CN(CO)C(=O)CBr + Cl → CN(CO)C(=O)CCl + Br | exchange of bromine for chlorine | 2.7 |
| CN(CO)C(=O)CBr + C → CCBr + CN(C=O)CO | exchange of groups with methane | 3.5 |
| CN(CO)C(=O)CBr + ClCl → CN(CO)C(=O)C(Cl)Br + Cl | chlorination of a saturated carbon | -23.7 |
| CN(CO)C(=O)CBr + C → CBr + CC(=O)N(C)CO | exchange of groups with methane | 0.4 |
| CN(CO)C(=O)CBr → CN(C=O)C(=O)CBr + [H][H] | loss of hydrogen from the alcohol | 9.1 |
| CN(CO)C(=O)CBr + O → CNCO + O=C(O)CBr | hydrolysis of the C(=O)-N bond | 8.2 |